Isomers, computed (gas phase, 298.15 K, from a machine-learned potential, ±0.011 eV)

C12H22N2O3S

| isomer | ΔH relative to the lowest isomer listed (eV) |
| --- | --- |
| CO[C@@H]1NC[C@@H]1/C(=N/C1CCCCC1)S(C)(=O)=O | 0.067 |
| CO[C@@H]1NC[C@H]1/C(=N/C1CCCCC1)S(C)(=O)=O | 0.093 |
| CO[C@@H]1NC[C@H]1/C(=N\C1CCCCC1)S(C)(=O)=O | 0.000 |
| CO[C@@H]1NC[C@@H]1/C(=N\C1CCCCC1)S(C)(=O)=O | 0.030 |

C9H20N4OS

| isomer | ΔH relative to the lowest isomer listed (eV) |
| --- | --- |
| CN(/C=N\O)[C@@]1(N)CNCCCC[C@H]1S | 0.260 |
| CN(/C=N\O)[C@@]1(N)CNCCCC[C@@H]1S | 0.068 |
| CN(/C=N/O)[C@@]1(N)CNCCCC[C@H]1S | 0.046 |
| CN(/C=N/O)[C@@]1(N)CNCCCC[C@@H]1S | 0.000 |

C7H13BrO2S

| isomer | ΔH relative to the lowest isomer listed (eV) |
| --- | --- |
| CS(=O)(=O)[C@@H]1CCC[C@H](Br)C1 | 0.021 |
| CS(=O)(=O)[C@@H]1CCC[C@@H](Br)C1 | 0.000 |